## Computed vibrations (gas phase, harmonic)

### CS[C@]1(C(=O)Nc2nnns2)C[C@H]1S(=O)(=O)c1ccccc1, C12H12N4O3S3

Frequencies (harmonic, cm-1): 25, 33, 38, 58, 76, 77, 96, 106, 130, 138, 162, 170, 182, 194, 220, 245, 286, 314, 325, 339, 364, 385, 409, 417, 442, 468, 493, 564, 581, 585, 596, 620, 621, 664, 698, 702, 716, 724, 733, 752, 757, 778, 821, 865, 899, 938, 939, 950, 957, 980, 989, 999, 1005, 1015, 1019, 1045, 1074, 1090, 1098, 1107, 1116, 1158, 1179, 1179, 1192, 1199, 1270, 1296, 1327, 1342, 1346, 1349, 1361, 1391, 1456, 1471, 1475, 1480, 1488, 1515, 1553, 1630, 1635, 1744, 3048, 3141, 3145, 3153, 3184, 3188, 3192, 3202, 3211, 3215, 3251, 3565
Zero-point energy: 151.1 kcal/mol
Entropy at 298.15 K (vibrations below 60 cm^-1 counted as 60): 623.0 J/(mol K)
Rotational constants (GHz): 0.317, 0.224, 0.175

### CS[C@]1(C(=O)Nc2nnns2)C[C@@H]1S(=O)(=O)c1ccccc1, C12H12N4O3S3

Frequencies (harmonic, cm-1): 26, 26, 35, 37, 50, 75, 107, 119, 126, 136, 155, 173, 193, 195, 209, 238, 286, 319, 321, 357, 368, 384, 407, 424, 452, 467, 504, 548, 587, 593, 621, 624, 664, 672, 694, 704, 715, 723, 731, 738, 770, 788, 800, 864, 904, 938, 947, 953, 963, 992, 998, 1004, 1010, 1015, 1017, 1045, 1072, 1095, 1098, 1103, 1115, 1160, 1178, 1189, 1198, 1222, 1243, 1281, 1326, 1344, 1346, 1352, 1364, 1380, 1458, 1468, 1475, 1481, 1499, 1516, 1556, 1632, 1636, 1730, 3049, 3142, 3143, 3167, 3183, 3189, 3199, 3205, 3212, 3216, 3249, 3532
Zero-point energy: 151.3 kcal/mol
Entropy at 298.15 K (vibrations below 60 cm^-1 counted as 60): 626.3 J/(mol K)
Rotational constants (GHz): 0.486, 0.112, 0.099